**Electron affinities of radicals (calculated, gas phase, 298.15 K, from a machine-learned potential, ±2 kJ/mol)**

radical: anion | electron affinity (kJ/mol)
NCCC([O])(O)C=O: NCCC([O-])(O)C=O | 260.8
[O]N=CC1CCOCC1: [O-]N=CC1CCOCC1 | 153.4
Cc1ccc(C2C=CCC[C]2S(C)(=O)=O)cc1: Cc1ccc(C2C=CCC[C-]2S(C)(=O)=O)cc1 | 185.1
[CH2]S(=O)(=O)C1CCC=CC1c1ccc(C)cc1: [CH2-]S(=O)(=O)C1CCC=CC1c1ccc(C)cc1 | 219.4
CC1CCC(F)C[N]1: CC1CCC(F)C[N-]1 | 114.0
[C]#CCC(O)CSC: [C-]#CCC(O)CSC | 320.0
C#CCC([O])CSC: C#CCC([O-])CSC | 240.5
C=C[N]C(C=C)COC: C=C[N-]C(C=C)COC | 146.1
Cc1cccc(C(=O)[CH]N(C)C)c1: Cc1cccc(C(=O)[CH-]N(C)C)c1 | 132.8
CSc1cnccc1[O]: CSc1cnccc1[O-] | 287.1